## Bond dissociation enthalpies of NC=O (calculated, gas phase, 298.15 K, from a machine-learned potential, ±0.4 kcal/mol)

bond: radicals formed; bond dissociation enthalpy (kcal/mol)
C-H: N[C]=O + [H]; 93.8
C-N: [NH2] + [CH]=O; 99.4
N-H: [NH]C=O + [H]; 113.4